**Calculated bond dissociation enthalpies (gas phase, 298.15 K, machine-learned potential, ±0.5 kcal/mol)**

C#CCC1=CC1CN

bond  radicals formed                          bond dissociation enthalpy (kcal/mol)
C-C   [C]#C + [CH2]C1=CC1CN                    108.5
C-C   C#C[CH2] + NCC1[C]=C1                    87.9
C-C   C#CCC1=C[CH]1 + [CH2]N                   82.9
C-N   C#CCC1=CC1[CH2] + [NH2] (amino radical)  81.8
C-H   [C]#CCC1=CC1CN + [H] (hydrogen atom)     133.6
C-H   C#C[CH]C1=CC1CN + [H] (hydrogen atom)    78.5
C-H   C#CCC1=[C]C1CN + [H] (hydrogen atom)     107.2
C-H   C#CCC1=C[C]1CN + [H] (hydrogen atom)     98.9
C-H   C#CCC1=CC1[CH]N + [H] (hydrogen atom)    90.2
N-H   C#CCC1=CC1C[NH] + [H] (hydrogen atom)    100.1

C1=C(C2CCC2)C1

bond  radicals formed                          bond dissociation enthalpy (kcal/mol)
C-C   [C]1=CC1 + [CH]1CCC1                     102.5
C-H   [C]1=C(C2CCC2)C1 + [H] (hydrogen atom)   108.1
C-H   C1=C([C]2CCC2)C1 + [H] (hydrogen atom)   83.8
C-H   [CH]1CCC1C1=CC1 + [H] (hydrogen atom)    100.9
C-H   [CH]1CC(C2=CC2)C1 + [H] (hydrogen atom)  99.9
C-H   [CH]1C=C1C1CCC1 + [H] (hydrogen atom)    99.2

C1=C(C2CO2)C1C1CO1

bond  radicals formed                             bond dissociation enthalpy (kcal/mol)
C-C   [C]1=CC1C1CO1 + [CH]1CO1                    106.6
C-C   [CH]1C=C1C1CO1 + [CH]1CO1                   97.7
C-H   [C]1=C(C2CO2)C1C1CO1 + [H] (hydrogen atom)  108.3
C-H   C1=C([C]2CO2)C1C1CO1 + [H] (hydrogen atom)  93.3
C-H   [CH]1OC1C1=CC1C1CO1 + [H] (hydrogen atom)   103.9
C-H   C1=C(C2CO2)[C]1C1CO1 + [H] (hydrogen atom)  98.2
C-H   C1=C(C2CO2)C1[C]1CO1 + [H] (hydrogen atom)  101.7
C-H   [CH]1OC1C1C=C1C1CO1 + [H] (hydrogen atom)   103.5